## Enthalpies of isomers (computed, gas phase, 298.15 K)

### C5H5NO2 (±0.8 kJ/mol)

isomer: relative enthalpy (kJ/mol)
N#CC/C=C/C(=O)O: 0.0
N#CC/C=C\C(=O)O: 5.5

### C5H9BN2O2 (±1.9 kJ/mol)

CCc1c[nH]nc1B(O)O: 0.0
C=CC[C@@](N)(C#N)B(O)O: 63.2

### C2H3N5O (±0.8 kJ/mol)

O/N=C/n1ncnn1: 0.0
O/N=C\n1ncnn1: 1.7

### C13H15F3N2O2S (±1.3 kJ/mol)

O=C(c1ccncn1)[C@@H]1CCCS[C@H](OC(F)(F)F)CC1: 0.0
O=C(c1ccncn1)[C@@H]1CCCS[C@@H](OC(F)(F)F)CC1: 5.9

### C11H17NO4 (±1.1 kJ/mol)

O=CC1([C@@H](O)[C@@H]2CCC[C@H]([N+](=O)[O-])C2)CC1: 0.0
O=CC1([C@@H](O)[C@H]2CCC[C@@H]([N+](=O)[O-])C2)CC1: 0.9
O=CC1([C@@H](O)[C@@H]2CCC[C@@H]([N+](=O)[O-])C2)CC1: 10.4
O=CC1([C@@H](O)[C@H]2CCC[C@H]([N+](=O)[O-])C2)CC1: 20.8

### C10H10O2 (±0.9 kJ/mol)

O/C=C/C=C/C=C/c1ccco1: 0.0
O/C=C/C=C\C=C\c1ccco1: 4.5
O/C=C/C=C/C=C\c1ccco1: 6.8
O/C=C/C=C\C=C/c1ccco1: 13.5